Relaxed molecules: calculated positions (Å); atoms in the order of the SMILES, hydrogens last

atom	x (Å)	y (Å)	z (Å)
C1	-3.352	1.471	1.966
S2	-2.382	0.084	1.348
C3	-1.189	0.986	0.439
C4	-0.003	0.555	-0.029
C5	0.511	-0.818	0.142
C6	-0.336	-1.931	0.111
C7	0.168	-3.217	0.272
C8	1.529	-3.418	0.463
C9	2.386	-2.321	0.478
C10	1.883	-1.038	0.311
C11	0.887	1.527	-0.735
C12	1.151	1.355	-2.204
C13	0.328	2.517	-1.715
H14	-2.762	2.091	2.635
H15	-4.189	1.047	2.513
H16	-3.736	2.066	1.140
H17	-1.468	2.017	0.258
H18	-1.393	-1.797	-0.072
H19	-0.506	-4.062	0.239
H20	1.921	-4.417	0.589
H21	3.449	-2.466	0.617
H22	2.562	-0.198	0.314
H23	1.731	1.878	-0.153
H24	0.625	0.551	-2.699
H25	2.147	1.550	-2.573
H26	-0.733	2.487	-1.909
H27	0.771	3.501	-1.747

Bonds of each atom but hydrogen, with their lengths:
C1: S2 1.802, H14 1.086, H15 1.086, H16 1.088
S2: C1 1.802, C3 1.750
C3: S2 1.750, C4 1.346, H17 1.083
C4: C3 1.346, C5 1.476, C11 1.495
C5: C4 1.476, C6 1.399, C10 1.400
C6: C5 1.399, C7 1.391, H18 1.081
C7: C6 1.391, C8 1.389, H19 1.081
C8: C7 1.389, C9 1.392, H20 1.081
C9: C8 1.392, C10 1.388, H21 1.082
C10: C5 1.400, C9 1.388, H22 1.080
C11: C4 1.495, C12 1.502, C13 1.501, H23 1.084
C12: C11 1.502, C13 1.506, H24 1.081, H25 1.080
C13: C11 1.501, C12 1.506, H26 1.079, H27 1.080

Double bond: C3=C4
Aromatic bonds: C5:C6, C5:C10, C6:C7, C7:C8, C8:C9, C9:C10

SMILES: CS/C=C(\c1ccccc1)C1CC1


atom	x (Å)	y (Å)	z (Å)
F1	3.169	0.498	-2.309
C2	3.502	0.608	-0.970
C3	2.277	0.635	-0.102
C4	2.434	0.712	1.281
C5	1.318	0.750	2.104
C6	0.040	0.709	1.551
C7	-0.130	0.629	0.172
C8	-1.503	0.533	-0.437
C9	-1.880	-0.893	-0.761
C10	-3.330	-1.269	-0.840
C11	-2.485	-1.748	0.311
C12	1.001	0.596	-0.647
H13	4.082	1.523	-0.851
H14	4.134	-0.245	-0.719
H15	3.427	0.745	1.713
H16	1.441	0.815	3.176
H17	-0.828	0.742	2.196
H18	-2.242	0.944	0.254
H19	-1.543	1.137	-1.347
H20	-1.214	-1.393	-1.451
H21	-3.634	-1.991	-1.582
H22	-4.054	-0.491	-0.640
H23	-2.222	-2.795	0.344
H24	-2.647	-1.291	1.277
H25	0.885	0.540	-1.721

Bonds of each atom but hydrogen, with their lengths:
F1: C2 1.384
C2: F1 1.384, C3 1.502, H13 1.090, H14 1.091
C3: C2 1.502, C4 1.394, C12 1.388
C4: C3 1.394, C5 1.387, H15 1.083
C5: C4 1.387, C6 1.393, H16 1.081
C6: C5 1.393, C7 1.392, H17 1.082
C7: C6 1.392, C8 1.505, C12 1.397
C8: C7 1.505, C9 1.510, H18 1.092, H19 1.093
C9: C8 1.510, C10 1.500, C11 1.499, H20 1.082
C10: C9 1.500, C11 1.506, H21 1.079, H22 1.081
C11: C9 1.499, C10 1.506, H23 1.080, H24 1.081
C12: C3 1.388, C7 1.397, H25 1.082

Aromatic bonds: C3:C4, C3:C12, C4:C5, C5:C6, C6:C7, C7:C12

SMILES: FCc1cccc(CC2CC2)c1


atom	x (Å)	y (Å)	z (Å)
O1	-0.147	-2.754	1.855
C2	-0.280	-1.773	1.158
N3	-1.318	-0.920	0.927
C4	-0.507	0.055	0.168
C5	-0.996	0.363	-1.207
C6	-1.867	1.571	-1.418
C7	-0.440	1.576	-1.894
C8	0.675	-0.942	0.309
B9	1.995	-0.558	1.084
O10	2.496	-1.390	2.033
O11	2.629	0.610	0.797
H12	-2.200	-0.830	1.402
H13	-0.345	0.981	0.726
H14	-1.200	-0.506	-1.820
H15	-2.106	2.169	-0.551
H16	-2.648	1.509	-2.160
H17	0.274	2.170	-1.342
H18	-0.258	1.517	-2.956
H19	0.917	-1.435	-0.636
H20	1.912	-2.143	2.190
H21	3.416	0.725	1.334

Bonds of each atom but hydrogen, with their lengths:
O1: C2 1.211
C2: O1 1.211, N3 1.363, C8 1.524
N3: C2 1.363, C4 1.478, H12 1.006
C4: N3 1.478, C5 1.492, C8 1.553, H13 1.093
C5: C4 1.492, C6 1.504, C7 1.501, H14 1.083
C6: C5 1.504, C7 1.504, H15 1.080, H16 1.079
C7: C5 1.501, C6 1.504, H17 1.080, H18 1.079
C8: C2 1.524, C4 1.553, B9 1.578, H19 1.093
B9: C8 1.578, O10 1.358, O11 1.360
O10: B9 1.358, H20 0.966
O11: B9 1.360, H21 0.960

Double bond: O1=C2

SMILES: O=C1N[C@H](C2CC2)[C@H]1B(O)O


atom	x (Å)	y (Å)	z (Å)
C1	3.053	1.949	2.030
C2	1.909	1.571	2.013
C3	0.522	1.098	1.973
O4	0.428	-0.309	1.813
C5	0.886	-0.748	0.561
O6	0.103	-0.288	-0.497
C7	-1.200	-0.856	-0.519
C8	-1.911	-0.323	-1.745
N9	-1.276	-0.631	-3.017
H10	4.060	2.287	2.053
H11	0.029	1.323	2.915
H12	-0.012	1.608	1.169
H13	0.866	-1.838	0.621
H14	1.895	-0.384	0.369
H15	-1.744	-0.592	0.390
H16	-1.115	-1.948	-0.565
H17	-2.929	-0.715	-1.756
H18	-1.987	0.761	-1.656
H19	-0.308	-0.337	-2.983
H20	-1.267	-1.631	-3.169

Bonds of each atom but hydrogen, with their lengths:
C1: C2 1.205, H10 1.062
C2: C1 1.205, C3 1.466
C3: C2 1.466, O4 1.419, H11 1.087, H12 1.092
O4: C3 1.419, C5 1.404
C5: O4 1.404, O6 1.394, H13 1.092, H14 1.090
O6: C5 1.394, C7 1.422
C7: O6 1.422, C8 1.514, H15 1.092, H16 1.096
C8: C7 1.514, N9 1.455, H17 1.091, H18 1.090
N9: C8 1.455, H19 1.012, H20 1.012

Triple bond: C1#C2

SMILES: C#CCOCOCCN


atom	x (Å)	y (Å)	z (Å)
C1	1.040	-0.355	-3.313
O2	0.358	0.699	-2.668
C3	0.156	0.416	-1.308
C4	-0.592	1.566	-0.721
N5	-0.976	1.688	0.488
O6	-0.542	0.518	1.188
C7	-0.970	0.479	2.469
O8	-1.665	1.274	3.021
C9	-0.422	-0.763	3.159
C10	0.290	-1.692	2.287
N11	0.851	-2.430	1.598
H12	2.020	-0.525	-2.858
H13	1.169	-0.067	-4.352
H14	0.463	-1.283	-3.262
H15	1.106	0.276	-0.780
H16	-0.421	-0.508	-1.172
H17	-0.850	2.398	-1.363
H18	-1.259	-1.269	3.636
H19	0.244	-0.423	3.951

Bonds of each atom but hydrogen, with their lengths:
C1: O2 1.411, H12 1.094, H13 1.086, H14 1.094
O2: C1 1.411, C3 1.404
C3: O2 1.404, C4 1.492, H15 1.096, H16 1.098
C4: C3 1.492, N5 1.274, H17 1.082
N5: C4 1.274, O6 1.431
O6: N5 1.431, C7 1.351
C7: O6 1.351, O8 1.192, C9 1.523
O8: C7 1.192
C9: C7 1.523, C10 1.460, H18 1.088, H19 1.089
C10: C9 1.460, N11 1.155
N11: C10 1.155

Double bonds: C4=N5, C7=O8
Triple bond: C10#N11

SMILES: COC/C=N\OC(=O)CC#N


atom	x (Å)	y (Å)	z (Å)
N1	3.518	-3.773	-3.340
C2	2.676	-3.166	-2.826
C3	1.633	-2.419	-2.187
C4	0.392	-3.014	-1.950
C5	-0.613	-2.282	-1.340
C6	-0.401	-0.959	-0.936
C7	-1.503	-0.225	-0.298
C8	-1.417	0.658	0.718
C9	-0.215	0.995	1.461
C10	-0.107	1.965	2.385
C11	-1.161	2.951	2.781
O12	-0.697	4.288	2.624
C13	0.841	-0.371	-1.199
C14	1.852	-1.092	-1.816
H15	0.224	-4.039	-2.248
H16	-1.576	-2.742	-1.162
H17	-2.490	-0.448	-0.683
H18	-2.345	1.112	1.040
H19	0.658	0.382	1.277
H20	0.842	2.091	2.891
H21	-1.384	2.850	3.842
H22	-2.089	2.798	2.230
H23	-0.452	4.404	1.703
H24	1.006	0.666	-0.945
H25	2.807	-0.630	-2.023

Bonds of each atom but hydrogen, with their lengths:
N1: C2 1.158
C2: N1 1.158, C3 1.433
C3: C2 1.433, C4 1.397, C14 1.395
C4: C3 1.397, C5 1.385, H15 1.081
C5: C4 1.385, C6 1.399, H16 1.082
C6: C5 1.399, C7 1.470, C13 1.399
C7: C6 1.470, C8 1.349, H17 1.083
C8: C7 1.349, C9 1.453, H18 1.082
C9: C8 1.453, C10 1.344, H19 1.082
C10: C9 1.344, C11 1.497, H20 1.083
C11: C10 1.497, O12 1.424, H21 1.089, H22 1.090
O12: C11 1.424, H23 0.960
C13: C6 1.399, C14 1.387, H24 1.080
C14: C3 1.395, C13 1.387, H25 1.081

Double bonds: C7=C8, C9=C10
Triple bond: N1#C2
Aromatic bonds: C3:C4, C3:C14, C4:C5, C5:C6, C6:C13, C13:C14

SMILES: N#Cc1ccc(/C=C\C=C/CO)cc1